# Calculated reaction energies (gas phase, 298.15 K, ±0.6 kcal/mol)

reaction                                                                             reaction enthalpy (kcal/mol)  ΔG (kcal/mol)  log10 K
CC(=O)NCC=CN + bromine, BrBr -> CC(=O)NCC(Br)C(N)Br                                  -27.7                         -16.5          12.1
CC(=O)NCC=CN + 1,3-butadiene, C=CC=C -> CC(=O)NCC1CC=CCC1N                           -34.9                         -20.0          14.7
CC(=O)NCC=CN + methane, C -> C=CN + CCNC(C)=O                                        7.4                           4.4            -3.2
CC(=O)NCC=CN + water, O -> acetic acid, CC(=O)O + NC=CCN                             7.8                           6.3            -4.6
CC1CC(Br)C(=O)O1 + ammonia, N -> CC1CC(N)C(=O)O1 + hydrogen bromide, Br              1.1                           1.5            -1.1
CC1CC(Br)C(=O)O1 + chlorine, ClCl -> CC1CC(Cl)(Br)C(=O)O1 + hydrogen chloride, Cl    -24.5                         -23.8          17.4
CC1CC(Br)C(=O)O1 + hydrogen chloride, Cl -> CC1CC(Cl)C(=O)O1 + hydrogen bromide, Br  2.5                           2.5            -1.8
CC1CC(Br)C(=O)O1 -> CC1C=CC(=O)O1 + hydrogen bromide, Br                             10.9                          0.2            -0.1
N#CC=CF + bromine, BrBr -> N#CC(Br)C(F)Br                                            -18.4                         -7.4           5.4
N#CC=CF + 1,3-butadiene, C=CC=C -> N#CC1CC=CCC1F                                     -42.5                         -27.8          20.4
N#CC=CF + hydrogen, [H][H] -> N#CCCF                                                 -29.2                         -20.8          15.2
N#CC=CF + water, O -> NC(=O)C=CF                                                     -19.1                         -8.9           6.5
N#CC1CC(F)N1CN + chlorine, ClCl -> N#CC1(Cl)CC(F)N1CN + hydrogen chloride, Cl        -29.0                         -28.1          20.6
N#CC1CC(F)N1CN + methane, C -> hydrogen cyanide, C#N + CC1CC(F)N1CN                  5.1                           4.9            -3.6
N#CC1CC(F)N1CN + chlorine, ClCl -> N#CC1CC(F)(Cl)N1CN + hydrogen chloride, Cl        -32.0                         -30.9          22.7
N#CC1CC(F)N1CN + water, O -> NCN1C(F)CC1C(N)=O                                       -22.2                         -10.7          7.8